**Computed bond strengths (gas phase, 298.15 K, some bonds left out, ±0.5 kcal/mol)**

NCc1cccc(Br)n1:

bond: radicals formed; bond dissociation enthalpy (kcal/mol)
- C-H: NCc1cc[c]c(Br)n1 + hydrogen atom, [H]; 114.6
- C-H: NCc1[c]ccc(Br)n1 + hydrogen atom, [H]; 113.9
- C-H: NCc1c[c]cc(Br)n1 + hydrogen atom, [H]; 112.0
- N-H: [NH]Cc1cccc(Br)n1 + hydrogen atom, [H]; 99.6
- C-C: [CH2]N + Brc1ccc[c]n1; 93.5
- C-H: N[CH]c1cccc(Br)n1 + hydrogen atom, [H]; 79.8
- C-Br: NCc1ccc[c]n1 + bromine atom, [Br]; 77.5
- C-N: amino radical, [NH2] + [CH2]c1cccc(Br)n1; 74.7

CCC1CCC1c1ccncc1:

- C-H: CCC1CCC1c1[c]cncc1 + hydrogen atom, [H]; 112.6
- C-H: CCC1CCC1c1c[c]ncc1 + hydrogen atom, [H]; 107.1
- C-C: CCC1[CH]CC1 + [c]1ccncc1; 104.9
- C-H: [CH2]CC1CCC1c1ccncc1 + hydrogen atom, [H]; 101.5
- C-H: CCC1[CH]CC1c1ccncc1 + hydrogen atom, [H]; 100.7
- C-H: CCC1C[CH]C1c1ccncc1 + hydrogen atom, [H]; 100.5
- C-H: CC[C]1CCC1c1ccncc1 + hydrogen atom, [H]; 98.9
- C-H: C[CH]C1CCC1c1ccncc1 + hydrogen atom, [H]; 97.9
- C-C: ethyl radical, [CH2]C + [CH]1CCC1c1ccncc1; 90.9
- C-C: methyl radical, [CH3] + [CH2]C1CCC1c1ccncc1; 88.9
- C-H: CCC1CC[C]1c1ccncc1 + hydrogen atom, [H]; 87.6

NC(=O)N=CC=Cc1ccco1:

- C-C: [CH]=CC=NC(N)=O + [c]1ccco1; 129.4
- C-H: NC(=O)N=CC=Cc1c[c]co1 + hydrogen atom, [H]; 120.2
- C-H: NC(=O)N=CC=Cc1[c]cco1 + hydrogen atom, [H]; 120.2
- C-H: NC(=O)N=CC=Cc1cc[c]o1 + hydrogen atom, [H]; 119.9
- N-H: [NH]C(=O)N=CC=Cc1ccco1 + hydrogen atom, [H]; 115.3
- C-H: NC(=O)N=C[C]=Cc1ccco1 + hydrogen atom, [H]; 113.9
- C-C: [CH]=NC(N)=O + [CH]=Cc1ccco1; 112.8
- C-H: NC(=O)N=CC=[C]c1ccco1 + hydrogen atom, [H]; 107.4
- C-H: NC(=O)N=[C]C=Cc1ccco1 + hydrogen atom, [H]; 102.2
- C-N: N[C]=O + [N]=CC=Cc1ccco1; 82.3
- C-N: amino radical, [NH2] + O=[C]N=CC=Cc1ccco1; 76.1

CCC1CCC(CN)CC1SC:

- C-H: [CH2]CC1CCC(CN)CC1SC + hydrogen atom, [H]; 100.9
- N-H: CCC1CCC(C[NH])CC1SC + hydrogen atom, [H]; 99.2
- C-H: CCC1C[CH]C(CN)CC1SC + hydrogen atom, [H]; 98.9
- C-H: CCC1[CH]CC(CN)CC1SC + hydrogen atom, [H]; 98.8
- C-H: CCC1CCC(CN)[CH]C1SC + hydrogen atom, [H]; 97.7
- C-H: CCC1CC[C](CN)CC1SC + hydrogen atom, [H]; 97.6
- C-H: CC[C]1CCC(CN)CC1SC + hydrogen atom, [H]; 95.2
- C-H: [CH2]SC1CC(CN)CCC1CC + hydrogen atom, [H]; 93.0
- C-H: CCC1CCC([CH]N)CC1SC + hydrogen atom, [H]; 92.7
- C-H: CCC1CCC(CN)C[C]1SC + hydrogen atom, [H]; 92.3
- C-C: methyl radical, [CH3] + [CH2]C1CCC(CN)CC1SC; 88.9
- C-C: ethyl radical, [CH2]C + CSC1[CH]CCC(CN)C1; 86.4
- C-N: [CH2]C1CCC(CC)C(SC)C1 + amino radical, [NH2]; 85.4
- C-C: CCC1CC[CH]CC1SC + [CH2]N; 81.8
- C-S: CCC1CCC(CN)CC1[S] + methyl radical, [CH3]; 72.7
- C-S: CCC1[CH]CC(CN)CC1 + C[S]; 71.9

CC(=O)C1CC(C#N)OC1=O:

- C-C: CC(=O)C1C[CH]OC1=O + [C]#N; 113.0
- C-H: CC(=O)C1[CH]C(C#N)OC1=O + hydrogen atom, [H]; 101.8
- C-H: [CH2]C(=O)C1CC(C#N)OC1=O + hydrogen atom, [H]; 96.4
- C-H: CC(=O)[C]1CC(C#N)OC1=O + hydrogen atom, [H]; 90.9
- C-C: methyl radical, [CH3] + N#CC1CC([C]=O)C(=O)O1; 89.5
- C-H: CC(=O)C1C[C](C#N)OC1=O + hydrogen atom, [H]; 89.4
- C-C: acetyl radical, C[C]=O + N#CC1C[CH]C(=O)O1; 78.9

CN(CC(N)=O)N=O:

- N-H: CN(CC([NH])=O)N=O + hydrogen atom, [H]; 114.3
- C-N: CN(C[C]=O)N=O + amino radical, [NH2]; 101.6
- C-H: [CH2]N(CC(N)=O)N=O + hydrogen atom, [H]; 91.6
- C-H: CN([CH]C(N)=O)N=O + hydrogen atom, [H]; 86.9
- C-C: [CH2]N(C)N=O + N[C]=O; 77.1
- C-N: methyl radical, [CH3] + NC(=O)C[N]N=O; 70.2
- C-N: C[N]N=O + [CH2]C(N)=O; 66.5
- N-N: C[N]CC(N)=O + [N]=O; 44.1